**Calculated enthalpies of isomers (isolated molecules, 298.15 K)**

C8H14OS (±0.02 eV):

| isomer | relative enthalpy (eV) |
| --- | --- |
| CC[C@H]1CC[C@@H](SC)C1=O | 0.000 |
| CS[C@H]1C[C@@H](C2CC2)CO1 | 1.352 |

C5H12OSi (±0.014 eV):

| isomer | relative enthalpy (eV) |
| --- | --- |
| C=C(C)CO[SiH2]C | 0.000 |
| C[C@H](C[SiH3])CC=O | 0.982 |
| OCC/C=C/C[SiH3] | 1.437 |

C5H8F3N5 (±0.02 eV):

| isomer | relative enthalpy (eV) |
| --- | --- |
| NNc1c[nH]c(NCC(F)(F)F)n1 | 0.000 |
| NC[C@H](N)c1n[nH]nc1C(F)(F)F | 0.004 |
| CN(C)Cn1nnc(C(F)(F)F)n1 | 0.890 |

C8H15N3 (±0.02 eV):

| isomer | relative enthalpy (eV) |
| --- | --- |
| CC(C)(C)c1c[nH]c(CN)n1 | 0.000 |
| CC(C)(C)c1nc(CN)c[nH]1 | 0.088 |
| CC(C)(C)NCc1c[nH]cn1 | 0.457 |
| CC(C)c1nc(N(C)C)c[nH]1 | 0.526 |
| Cc1nnn(C(C)(C)C)c1C | 0.913 |
| N#CCC[C@H]1CCN(CN)C1 | 0.932 |
| CCCC(C)(C)c1c[nH]nn1 | 1.066 |
| CC(C)(C)CCc1c[nH]nn1 | 1.079 |
| C1C[C@H]2[C@@H](N1)N[C@H]1CCN[C@H]21 | 1.432 |
| C(=N\C1CNC1)/[C@H]1CCCN1 | 2.307 |
| C1CN[C@]23CNN[C@H]2C[C@@H]3C1 | 2.330 |
| C#C[C@H]1CN[C@H](NN)[C@@H](C)C1 | 3.026 |

C5H7F3O3S (±0.01 eV):

| isomer | relative enthalpy (eV) |
| --- | --- |
| CS(=O)(=O)/C=C(\O)CC(F)(F)F | 0.000 |
| CS(=O)(=O)/C=C(/O)CC(F)(F)F | 0.273 |

C9H8F2S (±0.01 eV):

| isomer | relative enthalpy (eV) |
| --- | --- |
| FC(F)/C=C/C=C/c1cccs1 | 0.000 |
| FC(F)/C=C\C=C\c1cccs1 | 0.084 |
| FC(F)/C=C/C=C\c1cccs1 | 0.130 |
| FC(F)/C=C\C=C/c1cccs1 | 0.219 |

C7H14ClN (±0.008 eV):

| isomer | relative enthalpy (eV) |
| --- | --- |
| NC[C@@H]1CC[C@@H](Cl)CC1 | 0.000 |
| NC[C@@H]1CC[C@H](Cl)CC1 | 0.015 |

C9H8N2O (±0.02 eV):

| isomer | relative enthalpy (eV) |
| --- | --- |
| N#Cc1cccc(CC(N)=O)c1 | 0.000 |
| CC(=O)c1cccc2[nH]cnc12 | 0.044 |
| CNC(=O)c1cccc(C#N)c1 | 0.248 |
| CC(=O)c1[nH]cc2ccncc12 | 0.514 |
| Nc1ccc(-c2cnco2)cc1 | 0.632 |
| Oc1cc(-c2ccccc2)n[nH]1 | 0.919 |
| N#CC(=O)Cc1ccc(N)cc1 | 0.956 |
| N#Cc1ccc([C@H]2O[C@@H]2N)cc1 | 1.608 |
| C#Cc1cc(NC(C)=O)ccn1 | 1.775 |
| N#C[C@H]1O[C@@H]1c1ccc(N)cc1 | 1.846 |
| C#C[C@](N)(C#N)Cc1ccco1 | 3.376 |
| C#C[C@H](Cc1ccncc1)N=O | 4.736 |